## Electron affinities of radicals (computed, gas phase, 298.15 K, ±0.5 kcal/mol)

| radical | anion | electron affinity (kcal/mol) |
| --- | --- | --- |
| [CH2]C(=O)Oc1c[nH]c(C(=O)O)n1 | [CH2-]C(=O)Oc1c[nH]c(C(=O)O)n1 | 56.9 |
| CC(=O)OC1=C[N]C(C(=O)O)=N1 | CC(=O)Oc1c[n-]c(C(=O)O)n1 | 84.2 |
| CC(=O)Oc1c[nH]c(C([O])=O)n1 | CC(=O)Oc1c[nH]c(C(=O)[O-])n1 | 94.0 |